Proton affinities of N#CC1CCC(C(N)=O)CC1, calculated (isolated molecules, 298.15 K, from a machine-learned potential, ±2 kJ/mol)

ion formed: atom, proton affinity (kJ/mol)
[NH+]#CC1CCC(C(N)=O)CC1: N, 811